Relaxed molecules, calculated positions (Å). Atoms in the order of the SMILES, hydrogens last

atom x y z
C1 -2.435 2.202 2.705
C2 -1.670 1.147 1.958
C3 -0.377 0.792 2.340
C4 0.319 -0.209 1.671
C5 -0.251 -0.883 0.592
C6 0.517 -1.935 -0.165
C7 1.387 -1.389 -1.314
C8 2.494 -0.461 -0.822
O9 3.468 -0.212 -1.814
C10 0.513 -0.763 -2.374
C11 0.085 0.633 -2.351
O12 1.115 0.203 -3.255
C13 -1.548 -0.534 0.217
C14 -2.244 0.466 0.885
H15 -1.766 2.957 3.113
H16 -3.156 2.697 2.058
H17 -2.985 1.763 3.539
H18 0.092 1.304 3.171
H19 1.321 -0.466 1.993
H20 -0.186 -2.662 -0.577
H21 1.168 -2.479 0.522
H22 1.889 -2.245 -1.773
H23 2.076 0.472 -0.435
H24 3.014 -0.947 0.004
H25 2.991 0.152 -2.568
H26 -0.133 -1.461 -2.899
H27 -0.845 0.909 -2.831
H28 0.416 1.284 -1.554
H29 -2.018 -1.050 -0.611
H30 -3.250 0.718 0.573

Bonds of each atom but hydrogen, with their lengths:
C1: C2 1.502, H15 1.088, H16 1.088, H17 1.091
C2: C1 1.502, C3 1.394, C14 1.394
C3: C2 1.394, C4 1.391, H18 1.083
C4: C3 1.391, C5 1.394, H19 1.083
C5: C4 1.394, C6 1.507, C13 1.395
C6: C5 1.507, C7 1.541, H20 1.092, H21 1.092
C7: C6 1.541, C8 1.526, C10 1.510, H22 1.093
C8: C7 1.526, O9 1.412, H23 1.093, H24 1.090
O9: C8 1.412, H25 0.964
C10: C7 1.510, C11 1.460, O12 1.439, H26 1.086
C11: C10 1.460, O12 1.436, H27 1.082, H28 1.081
O12: C10 1.439, C11 1.436
C13: C5 1.395, C14 1.389, H29 1.083
C14: C2 1.394, C13 1.389, H30 1.083

Aromatic bonds: C2:C3, C2:C14, C3:C4, C4:C5, C5:C13, C13:C14

SMILES: Cc1ccc(C[C@H](CO)[C@H]2CO2)cc1

---

atom x y z
C1 -2.741 -0.004 -0.597
N2 -1.523 0.691 -0.966
C3 -0.381 0.212 -0.664
C4 -0.157 -1.076 0.111
C5 -0.665 -1.087 1.561
C6 -0.317 -2.423 2.207
C7 -0.114 0.067 2.387
C8 0.852 0.935 -1.209
C9 0.466 2.253 -1.870
C10 1.879 1.225 -0.111
C11 1.492 0.023 -2.264
H12 -2.627 -1.082 -0.462
H13 -3.139 0.419 0.327
H14 -3.481 0.172 -1.375
H15 -0.644 -1.893 -0.432
H16 0.907 -1.317 0.121
H17 -1.752 -0.993 1.545
H18 0.767 -2.551 2.253
H19 -0.704 -2.477 3.223
H20 -0.730 -3.258 1.641
H21 -0.373 1.032 1.950
H22 0.973 0.009 2.463
H23 -0.522 0.035 3.398
H24 -0.008 2.925 -1.156
H25 -0.236 2.094 -2.685
H26 1.363 2.734 -2.263
H27 2.229 0.321 0.384
H28 2.746 1.715 -0.556
H29 1.469 1.893 0.646
H30 1.814 -0.929 -1.843
H31 0.789 -0.179 -3.073
H32 2.369 0.513 -2.689

Bonds of each atom but hydrogen, with their lengths:
C1: N2 1.450, H12 1.092, H13 1.091, H14 1.088
N2: C1 1.450, C3 1.275
C3: N2 1.275, C4 1.520, C8 1.530
C4: C3 1.520, C5 1.536, H15 1.095, H16 1.091
C5: C4 1.536, C6 1.524, C7 1.522, H17 1.091
C6: C5 1.524, H18 1.092, H19 1.089, H20 1.090
C7: C5 1.522, H21 1.091, H22 1.091, H23 1.091
C8: C3 1.530, C9 1.524, C10 1.531, C11 1.534
C9: C8 1.524, H24 1.089, H25 1.087, H26 1.091
C10: C8 1.531, H27 1.088, H28 1.091, H29 1.090
C11: C8 1.534, H30 1.090, H31 1.091, H32 1.091

Double bond: N2=C3

SMILES: C/N=C(\CC(C)C)C(C)(C)C